Enthalpies of isomers (computed, gas phase, 298.15 K)

C5H8O (±0.7 kJ/mol):

isomer,relative enthalpy (kJ/mol)
CC/C=C/C=O,0
CC/C=C\C=O,12

C18H19N5O (±1.4 kJ/mol):

isomer,relative enthalpy (kJ/mol)
Cc1cnnc(NC(=O)c2cccnc2)c1/N=C/[C@H]1CC[C@@H]2C[C@@H]21,0
Cc1cnnc(NC(=O)c2cccnc2)c1/N=C/[C@H]1CC[C@H]2C[C@H]21,0

C9H12O4 (±1 kJ/mol):

isomer,relative enthalpy (kJ/mol)
C=CCCC(=O)/C=C(\O)OC(C)=O,0
C=CCCC(=O)/C=C(/O)OC(C)=O,36

C8H9BrO2 (±0.9 kJ/mol):

isomer,relative enthalpy (kJ/mol)
Br[C@H](Cc1ccco1)[C@@H]1CO1,0
Br[C@H](Cc1ccco1)[C@H]1CO1,1

C18H30OS (±1.3 kJ/mol):

isomer,relative enthalpy (kJ/mol)
C1CC[C@]2(CCS[C@H]3CCC[C@H]4C[C@H]43)CCCO[C@@H]2C1,0
C1CC[C@@]2(CCS[C@H]3CCC[C@@H]4C[C@@H]43)CCCO[C@@H]2C1,7
C1CC[C@@]2(CCS[C@H]3CCC[C@@H]4C[C@H]43)CCCO[C@@H]2C1,105
C1CC[C@]2(CCS[C@H]3CCC[C@@H]4C[C@H]43)CCCO[C@@H]2C1,135

C13H16OS (±3 kJ/mol):

isomer,relative enthalpy (kJ/mol)
CC(=O)C[C@H]1CCC=C[C@H]1c1cccs1,0
COc1ccc(C2=CCC[C@H]2SC)cc1,40
Cc1ccc(C2=CCC[C@H]2[S@@](C)=O)cc1,47
C[S@](=O)[C@H]1CCC=C1Cc1ccccc1,56
C[S@](=O)[C@@H]1CCC=C[C@H]1c1ccccc1,59
COc1ccc(/C=C(\SC)C2CC2)cc1,142
Cc1ccc(/C=C(\C2CC2)[S@](C)=O)cc1,149
Cc1ccc([C@H]2C[C@@H]2/C=C/[S@](C)=O)cc1,153
C[S@](=O)/C=C(\Cc1ccccc1)C1CC1,171
C=CC[C@H](C=C)OC/C=C/c1cccs1,196
C=CC/C=C/CO[C@H](C=C)c1cccs1,210
C=C[C@@H](C[C@@H](C=C)[C@H]1CO1)c1cccs1,222

C13H11NO (±3 kJ/mol):

isomer,relative enthalpy (kJ/mol)
CC(=O)/C=C/C=C/c1ccc(C#N)cc1,0
C=C/C=C/C(=O)Cc1ccc(C#N)cc1,25
C(=C\c1ccccc1)/C=N/c1ccco1,40
C(=C\c1ccco1)/C=N/c1ccccc1,43
CC(=O)CC=C=Cc1ccc(C#N)cc1,69
N#Cc1ccc(/C=C/C=C/[C@H]2CO2)cc1,128

C14H23NSSi (±1.1 kJ/mol):

isomer,relative enthalpy (kJ/mol)
CSc1cc(/C=C/[Si](C)(C)C)cc(N(C)C)c1,0
CSc1cc(/C=C\[Si](C)(C)C)cc(N(C)C)c1,11